## Bond strengths, calculated (gas phase, 298.15 K, from a machine-learned potential, ±1.9 kJ/mol)

### C=Cc1cocc1N

bond	radicals formed	bond dissociation enthalpy (kJ/mol)
C-C	[CH]=C + Nc1[c]coc1	517.8
C-H	C=Cc1[c]occ1N + [H]	499.5
C-H	C=Cc1co[c]c1N + [H]	497.7
C-H	[CH]=Cc1cocc1N + [H]	461.5
C-N	C=Cc1[c]coc1 + [NH2]	446.4
C-H	C=[C]c1cocc1N + [H]	434.5
N-H	C=Cc1cocc1[NH] + [H]	362.5

### C=Cc1cocc1OC

bond	radicals formed	bond dissociation enthalpy (kJ/mol)
C-C	[CH]=C + COc1[c]coc1	522.6
C-H	C=Cc1co[c]c1OC + [H]	504.1
C-H	C=Cc1[c]occ1OC + [H]	499.8
C-H	[CH]=Cc1cocc1OC + [H]	470.4
C-H	C=[C]c1cocc1OC + [H]	442.6
C-O	C=Cc1[c]coc1 + C[O]	439.5
C-H	[CH2]Oc1cocc1C=C + [H]	412.0
C-O	C=Cc1cocc1[O] + [CH3]	247.4

### C=Cc1cocc1S

bond	radicals formed	bond dissociation enthalpy (kJ/mol)
C-C	[CH]=C + Sc1[c]coc1	518.1
C-H	C=Cc1co[c]c1S + [H]	505.2
C-H	C=Cc1[c]occ1S + [H]	500.2
C-H	[CH]=Cc1cocc1S + [H]	467.4
C-H	C=[C]c1cocc1S + [H]	436.1
C-S	C=Cc1[c]coc1 + [SH]	389.6
S-H	C=Cc1cocc1[S] + [H]	324.5